Computed bonds broken and formed (isolated molecules, 298.15 K, bond dissociation enthalpies in kJ/mol, from a machine-learned potential, ±2 kJ/mol):

CC(=O)OCC(CF)C(=O)O + [H][H] → CC=O + O=C(O)C(CO)CF; broken C-O in CC(=O)OCC(CF)C(=O)O 417, H-H in [H][H] 435; formed C-H in CC=O 373, O-H in O=C(O)C(CO)CF 446; ΔH 852 - 819 = 33 kJ/mol

CC(C)(Cl)CC#N + ClCl → Cl + CC(C)(Cl)C(Cl)C#N; broken H-C in CC(C)(Cl)CC#N 395, Cl-Cl in ClCl 242; formed H-Cl in Cl 431, C-Cl in CC(C)(Cl)C(Cl)C#N 299; ΔH 637 - 730 = -93 kJ/mol

O=P(O)(O)OCC(O)F + S → OC(F)CS + O=P(O)(O)O; broken C-O in O=P(O)(O)OCC(O)F 401, S-H in S 380; formed C-S in OC(F)CS 327, O-H in O=P(O)(O)O 480; ΔH 781 - 807 = -26 kJ/mol